Acidities (computed, gas phase, 298.15 K, from a machine-learned potential, ±0.5 kcal/mol):

CC(C)(C)CC(O)CCO:

{"ion_formed": "CC(C)(C)CC([O-])CCO", "atom": "O", "deprotonation_enthalpy_kcal_per_mol": 355.3}
{"ion_formed": "CC(C)(C)CC(O)CC[O-]", "atom": "O", "deprotonation_enthalpy_kcal_per_mol": 356.7}

NC(=O)CNC(=O)CON=O:

{"ion_formed": "NC(=O)C[N-]C(=O)CON=O", "atom": "N", "deprotonation_enthalpy_kcal_per_mol": 340.1}
{"ion_formed": "[NH-]C(=O)CNC(=O)CON=O", "atom": "N", "deprotonation_enthalpy_kcal_per_mol": 345.7}
{"ion_formed": "NC(=O)CNC(=O)[CH-]ON=O", "atom": "C", "deprotonation_enthalpy_kcal_per_mol": 353.9}
{"ion_formed": "NC(=O)[CH-]NC(=O)CON=O", "atom": "C", "deprotonation_enthalpy_kcal_per_mol": 358.9}

CS(=O)CC(O)(C#N)C1CCC1:

{"ion_formed": "CS(=O)CC([O-])(C#N)C1CCC1", "atom": "O", "deprotonation_enthalpy_kcal_per_mol": 343.2}
{"ion_formed": "CS(=O)[CH-]C(O)(C#N)C1CCC1", "atom": "C", "deprotonation_enthalpy_kcal_per_mol": 354.3}
{"ion_formed": "[CH2-]S(=O)CC(O)(C#N)C1CCC1", "atom": "C", "deprotonation_enthalpy_kcal_per_mol": 356.3}